Reaction enthalpies from bond strengths, calculated (gas phase, 298.15 K, bond dissociation enthalpies in kJ/mol, machine-learned potential, ±2 kJ/mol)

CNC(=O)CC(C)(C)C + CCl -> CN(C)C(=O)CC(C)(C)C + Cl
Broken: N-H in CNC(=O)CC(C)(C)C 449.3, C-Cl in CCl 349.7
Formed: N-C in CN(C)C(=O)CC(C)(C)C 367.0, H-Cl in Cl 431.1
ΔH = 799.0 - 798.1 = 0.9 kJ/mol

CNc1ccccc1O + F -> CNF + Oc1ccccc1
Broken: N-C in CNc1ccccc1O 421.2, F-H in F 570.3
Formed: N-F in CNF 295.8, C-H in Oc1ccccc1 473.7
ΔH = 991.5 - 769.5 = 222.0 kJ/mol